Conformers, computed (gas phase, atoms numbered as in the SMILES, hydrogens last, ±0.4 kJ/mol):

**CC(=O)Nc1ccc(Br)nc1**

conformer	shape	relative energy (kJ/mol)
1	C1-C2-N4-C5 -178°; C2-N4-C5-C6 -2°	0.00
2	C1-C2-N4-C5 177°; C2-N4-C5-C6 -178°	5.09
3	C1-C2-N4-C5 1°; C2-N4-C5-C6 -2°	19.48
4	C1-C2-N4-C5 -1°; C2-N4-C5-C6 -179°	20.51

18
CC(=O)Nc1ccc(Br)nc1 conformer 1, 0.00 kJ/mol
C 2.220 0.611 2.410
C 0.879 0.380 1.756
O -0.168 0.453 2.365
N 0.956 0.109 0.412
C -0.097 -0.108 -0.485
C -1.446 -0.130 -0.129
C -2.382 -0.371 -1.124
C -1.933 -0.579 -2.422
Br -3.199 -0.926 -3.786
N -0.664 -0.557 -2.780
C 0.232 -0.325 -1.823
H 2.126 0.405 3.470
H 3.002 -0.013 1.981
H 2.503 1.655 2.283
H 1.879 0.071 0.015
H -1.743 0.035 0.892
H -3.436 -0.400 -0.898
H 1.270 -0.311 -2.138

18
CC(=O)Nc1ccc(Br)nc1 conformer 2, 5.09 kJ/mol
C 2.506 0.803 2.076
C 1.095 0.841 1.539
O 0.205 1.455 2.086
N 0.911 0.096 0.399
C -0.280 -0.120 -0.308
C -0.228 -0.950 -1.431
C -1.377 -1.191 -2.159
C -2.547 -0.577 -1.721
Br -4.147 -0.882 -2.687
N -2.624 0.209 -0.672
C -1.510 0.443 0.035
H 3.251 0.684 1.292
H 2.689 1.723 2.620
H 2.596 -0.031 2.770
H 1.724 -0.365 0.032
H 0.709 -1.403 -1.731
H -1.373 -1.827 -3.029
H -1.600 1.091 0.889

18
CC(=O)Nc1ccc(Br)nc1 conformer 3, 19.48 kJ/mol
C 0.299 2.196 -1.431
C 0.935 0.941 -1.959
O 1.556 0.927 -3.002
N 0.820 -0.237 -1.247
C 0.193 -0.609 -0.056
C -0.520 0.221 0.810
C -1.078 -0.325 1.957
C -0.904 -1.680 2.200
Br -1.654 -2.442 3.759
N -0.235 -2.488 1.400
C 0.296 -1.959 0.302
H 0.711 2.462 -0.459
H 0.511 2.987 -2.142
H -0.779 2.076 -1.332
H 1.295 -0.986 -1.730
H -0.651 1.271 0.621
H -1.635 0.290 2.646
H 0.841 -2.643 -0.338

18
CC(=O)Nc1ccc(Br)nc1 conformer 4, 20.51 kJ/mol
C 1.301 -2.070 1.273
C 0.129 -1.397 1.926
O -0.276 -1.728 3.022
N -0.524 -0.366 1.276
C -0.358 0.293 0.054
C -1.260 1.328 -0.227
C -1.164 2.031 -1.410
C -0.148 1.667 -2.291
Br 0.021 2.603 -3.926
N 0.712 0.704 -2.059
C 0.615 0.025 -0.908
H 2.107 -1.360 1.093
H 1.015 -2.517 0.322
H 1.645 -2.844 1.949
H -1.284 -0.024 1.844
H -2.034 1.575 0.488
H -1.847 2.831 -1.648
H 1.350 -0.751 -0.780

**O=C(N[C@@]12CCC[C@H](B(O)O)CC[C@H]1c1cc[nH]c12)c1cc[nH]c1**

conformer	shape	relative energy (kJ/mol)
1	O1-C2-N3-C4 -8°; C2-N3-C4-C5 82°; C7-C8-B9-O10 -108°; C8-B9-O10-H33 -2°; C8-B9-O11-H34 2°	0.00
2	O1-C2-N3-C4 -3°; C2-N3-C4-C5 81°; C7-C8-B9-O10 96°; C8-B9-O10-H33 -176°; C8-B9-O11-H34 177°	6.87
3	O1-C2-N3-C4 4°; C2-N3-C4-C5 80°; C7-C8-B9-O10 86°; C8-B9-O10-H33 -175°; C8-B9-O11-H34 176°	7.27
4	O1-C2-N3-C4 -5°; C2-N3-C4-C5 160°; C7-C8-B9-O10 79°; C8-B9-O10-H33 -176°; C8-B9-O11-H34 -4°	12.28
5	O1-C2-N3-C4 -3°; C2-N3-C4-C5 149°; C7-C8-B9-O10 79°; C8-B9-O10-H33 -176°; C8-B9-O11-H34 -4°	12.76

**C=CC[C@@H](O)[C@@H](O)CC=C**

conformer	shape	relative energy (kJ/mol)
1	C1-C2-C3-C4 -106°; C2-C3-C4-O5 58°; C3-C4-O5-H17 -39°; C3-C4-C6-O7 -63°; C4-C6-O7-H19 -50°	0.00
2	C1-C2-C3-C4 125°; C2-C3-C4-O5 59°; C3-C4-O5-H17 78°; C3-C4-C6-O7 -64°; C4-C6-O7-H19 177°; hydrogen bond O5-H···O7 2.24 Å	4.49
3	C1-C2-C3-C4 -106°; C2-C3-C4-O5 61°; C3-C4-O5-H17 -42°; C3-C4-C6-O7 60°; C4-C6-O7-H19 -174°	6.76
4	C1-C2-C3-C4 122°; C2-C3-C4-O5 66°; C3-C4-O5-H17 170°; C3-C4-C6-O7 -178°; C4-C6-O7-H19 -74°; hydrogen bond O5-H···O7 2.26 Å	8.98
5	C1-C2-C3-C4 -4°; C2-C3-C4-O5 67°; C3-C4-O5-H17 53°; C3-C4-C6-O7 -177°; C4-C6-O7-H19 33°; hydrogen bond O7-H···O5 2.13 Å	9.95